# Calculated conformers (isolated molecules, atoms numbered as in the SMILES, hydrogens last, from a machine-learned potential, ±0.004 eV)

## COCn1ncnc1C(=O)O[C@H](C(F)F)[P@@](C)CSC

conformer	shape	ΔE (eV)
1	C1-O2-C3-N4 70°; O2-C3-N4-N5 -98°; N7-C8-C9-O10 -156°; C8-C9-O11-C12 -165°; C9-O11-C12-C13 -107°	0.000
2	C1-O2-C3-N4 -71°; O2-C3-N4-N5 96°; N7-C8-C9-O10 175°; C8-C9-O11-C12 -175°; C9-O11-C12-C13 -84°	0.011
3	C1-O2-C3-N4 71°; O2-C3-N4-N5 -97°; N7-C8-C9-O10 -158°; C8-C9-O11-C12 -174°; C9-O11-C12-C13 -125°	0.018
4	C1-O2-C3-N4 67°; O2-C3-N4-N5 -105°; N7-C8-C9-O10 28°; C8-C9-O11-C12 177°; C9-O11-C12-C13 -123°	0.064
5	C1-O2-C3-N4 68°; O2-C3-N4-N5 -101°; N7-C8-C9-O10 -150°; C8-C9-O11-C12 -165°; C9-O11-C12-C13 -103°	0.095

## NNc1cc(C(=O)N[C@H]2C[C@]3(CCO)CCCS[C@H]3CN2)cnn1

conformer	shape	ΔE (eV)
1	H25-N1-N2-C3 -97°; N1-N2-C3-C4 -30°; C4-C5-C6-O7 -151°; C5-C6-N8-C9 175°; C6-N8-C9-C10 69°; N8 on C9 axial; C12 on C11 axial; C15 on C11 equatorial; S18 on C19 equatorial; C10 on C11 equatorial; C12 on C11 axial; C20 on C19 equatorial	0.000
2	H25-N1-N2-C3 -96°; N1-N2-C3-C4 -28°; C4-C5-C6-O7 -159°; C5-C6-N8-C9 178°; C6-N8-C9-C10 170°; hydrogen bond O14-H···N21 1.88 Å	0.284
3	H25-N1-N2-C3 -84°; N1-N2-C3-C4 -167°; C4-C5-C6-O7 18°; C5-C6-N8-C9 172°; C6-N8-C9-C10 71°	0.295